## Geometry and vibrations of C1CC[C@@]23CC[C@H]2SC[C@H]3C1, C10H16S (calculated, gas phase, Å, at the energy minimum)

Vibrational wavenumbers, cm⁻¹: 127, 173, 192, 256, 259, 301, 338, 387, 424, 459, 472, 532, 568, 600, 677, 711, 775, 818, 847, 852, 870, 887, 893, 926, 957, 992, 1001, 1004, 1049, 1064, 1091, 1094, 1112, 1142, 1161, 1181, 1187, 1200, 1226, 1230, 1245, 1248, 1282, 1306, 1330, 1340, 1360, 1366, 1372, 1378, 1391, 1407, 1482, 1486, 1488, 1496, 1500, 1508, 1515, 3012, 3018, 3021, 3029, 3042, 3044, 3063, 3064, 3072, 3077, 3081, 3090, 3097, 3124, 3126, 3156
Zero-point energy: 152.5 kcal/mol
Entropy at 298.15 K (vibrations below 60 cm^-1 counted as 60): 390.5 J/(mol K)
Rotational constants (GHz): 1.414, 0.964, 0.738

27
C1CC[C@@]23CC[C@H]2SC[C@H]3C1 C10H16S
H 0.7819 2.2413 -0.8365
H -0.4632 -2.4211 0.9837
H 1.6835 0.0277 -0.7708
H 0.2160 0.9324 -2.5916
C -0.3762 -1.4605 1.4879
C 0.9405 -0.7340 -0.5255
H 0.7381 -1.4835 -2.5383
C 0.1068 -1.0427 -1.7659
S 1.7280 1.6871 1.3204
H -1.4901 1.2304 0.8966
H -1.2654 -1.2731 2.0884
H 0.9034 -1.3700 3.3840
C 0.3403 2.1105 0.1498
H -0.0968 3.0575 0.4564
H -0.6609 -1.7844 -1.5208
C -0.7457 0.9829 0.1364
C 0.0314 -0.2394 0.6053
C -0.5594 0.2250 -2.2858
H -1.1552 0.0123 -3.1743
C 0.7471 0.2643 1.8443
C 0.9301 -1.1927 2.3129
H -2.3221 0.2051 -1.0696
H -0.0243 0.6699 2.5039
H 1.4945 -1.6192 -0.2128
H 1.7906 -1.6911 1.8759
C -1.4482 0.8468 -1.2129
H -1.8247 1.8183 -1.5411